Geometry, computed (isolated molecules, Å, at the energy minimum)

25
C7H14N2O2
N -0.7736 2.6361 0.0408
H -0.6701 -1.3167 1.2730
H -0.7159 1.0717 -2.1225
N -1.5976 3.1722 1.0723
H 0.5222 -1.0835 -2.2944
C 0.1564 0.6778 1.1886
H -1.0265 3.2830 1.8977
O 0.4596 -3.5769 0.4674
C -0.0899 0.7311 -1.2943
H -1.1729 2.9542 -0.8320
O 1.8462 -3.1765 -1.2437
H 1.9142 -0.8787 -0.2821
H 1.8450 -4.1420 -1.2329
H -0.9225 -1.2559 -1.3052
H -2.3438 2.5208 1.3066
C 0.0632 -0.7840 -1.3531
H 0.8867 1.2090 -1.4083
H 0.9238 -1.1829 1.9785
C 0.3040 -0.8387 1.1509
H 1.1366 1.1584 1.1214
H -0.2866 0.9816 2.1381
C 1.0250 -2.7871 -0.2431
H -1.6982 0.7346 0.1211
C 0.9059 -1.2884 -0.1735
C -0.6913 1.1809 0.0288

Structure: NN[C@@H]1CC[C@@H](C(=O)O)CC1

17
C4H8ClNO3
O -1.6988 -0.3495 -2.1761
C -1.5294 -0.9694 0.1979
H -1.0842 -1.8776 -0.2057
H -2.2109 -1.2174 1.0058
H -2.3218 0.8498 -0.5933
O 0.8256 -0.2599 -0.9545
C -2.2546 -0.2021 -0.8921
H -3.2701 -0.5924 -0.9532
O -0.4971 -0.2027 0.8695
H -0.7427 -0.2667 -2.0871
N 2.5485 1.4199 0.3253
H 3.3371 1.7624 0.8509
Cl 2.4814 -0.8347 1.9044
H 2.8525 0.9384 -0.5097
H 1.2495 1.1688 1.9197
C 1.6883 0.6250 1.0922
C 0.6269 0.0080 0.2058

Structure: N[C@H](Cl)C(=O)OCCO

15
C4H6BrNO3
C -0.0182 -1.1182 -3.3796
H 1.0573 1.7735 1.6432
H 1.2827 0.3912 2.7498
Br -0.3386 -2.9397 -3.0567
H -1.5128 -0.7840 0.9786
O -0.6529 0.6730 2.0701
C 0.6068 1.1980 2.4515
H 0.4288 1.8479 3.3019
C -0.5613 -0.2580 1.0430
H 0.2194 -1.0051 1.2288
H 0.1781 -0.8559 -4.4070
N -0.0079 -0.1822 -2.5266
O -0.1237 1.5278 -0.5500
O -0.2688 -0.6448 -1.2374
C -0.2888 0.3766 -0.3096

Structure: COCC(=O)O/N=C\Br

20
C9H8N2O
C -2.1838 -3.2040 -0.8499
H -3.1103 -3.6428 -0.4605
N 2.5517 0.9690 1.9992
H 1.2158 -0.0966 3.1398
H 3.7010 2.0735 0.7017
C -1.3920 -1.0656 -0.9035
H -0.5900 2.2290 -1.4496
C 0.3107 0.4756 1.2802
C 1.3532 0.4161 2.1968
H -0.6464 0.0376 1.5238
C -0.5369 1.2654 -0.9565
H 1.9577 2.2885 -1.0401
C -1.4047 0.3157 -1.3502
O -1.1682 -3.8404 -0.9787
H -2.1526 0.5532 -2.0948
C 1.7505 1.7430 -0.1297
H -0.5514 -1.4197 -0.3066
C 2.7285 1.6218 0.8473
N -2.3401 -1.8606 -1.2387
C 0.5073 1.1412 0.0701

Structure: O=C/N=C/C=C\c1ccncc1

20
C9H8N2O
C -0.9261 -0.1621 -0.8780
C 0.6925 1.6905 -0.5506
C -1.6059 -1.5017 1.0952
C -0.3331 0.9693 -1.2985
C 0.9526 -1.9491 1.8620
H -2.0510 -2.6654 2.8425
C 0.7252 -1.1950 0.7167
O 1.6047 2.5420 -3.2600
H 0.8822 1.3749 0.4703
H -1.7459 -0.5508 -1.4708
H 1.9657 -2.1541 2.1825
N -0.0175 -2.4632 2.6203
C -1.2733 -2.2356 2.2249
H -2.6436 -1.3576 0.8277
C -0.5883 -0.9424 0.3209
H -0.6554 1.4063 -2.2341
H 0.8612 4.1835 -2.3418
C 1.2405 3.1532 -2.2860
H 1.5599 -0.8415 0.1283
N 1.3557 2.6989 -0.9715

Structure: O=C/N=C\C=C/c1ccncc1

20
C6H9NO4
O 2.2228 1.9600 -1.1076
O -2.6319 -0.3664 2.5572
C -1.3325 -0.5514 2.2554
C 0.5757 2.1354 -3.1358
H 1.5522 2.0592 -3.6066
H 0.4042 -2.8055 0.3421
H -1.2517 -2.6475 2.1071
H -0.2145 1.9641 -3.8568
C 1.1698 0.0745 -0.1532
C 0.2521 -1.8267 0.7958
H -2.6745 0.4320 3.0984
C -1.1234 -1.7956 1.4370
H 1.0249 -1.6616 1.5522
O 0.4193 1.1109 -2.1475
C 1.3316 1.1486 -1.1800
H 1.8638 0.1585 0.6841
H -1.9043 -1.8582 0.6814
H 0.4770 3.1170 -2.6797
N 0.3043 -0.8417 -0.2714
O -0.4650 0.1947 2.6281

Structure: COC(=O)/C=N/CCC(=O)O